# Bonds broken and formed, calculated (gas phase, 298.15 K, bond dissociation enthalpies in kcal/mol, machine-learned potential, ±0.7 kcal/mol)

C#Cc1cc(Cc2ccccc2)c([N+](=O)[O-])o1 + chlorine (ClCl) → C#Cc1cc(C(Cl)c2ccccc2)c([N+](=O)[O-])o1 + hydrogen chloride (Cl): ΔH -26.8 kcal/mol
  broken: C-H in C#Cc1cc(Cc2ccccc2)c([N+](=O)[O-])o1 82.3, Cl-Cl in chlorine (ClCl) 57.8
  formed: C-Cl in C#Cc1cc(C(Cl)c2ccccc2)c([N+](=O)[O-])o1 63.9, H-Cl in hydrogen chloride (Cl) 103.0

C#Cc1cc(OC(C)=O)c(F)o1 + hydrogen sulfide (S) → CC(=O)S + C#Cc1cc(O)c(F)o1: ΔH 6.4 kcal/mol
  broken: C-O in C#Cc1cc(OC(C)=O)c(F)o1 69.2, S-H in hydrogen sulfide (S) 90.9
  formed: C-S in CC(=O)S 74.1, O-H in C#Cc1cc(O)c(F)o1 79.6

C#Cc1oc(C(=O)O)cc1-c1ccccc1 + chloromethane (CCl) → methane (C) + C#Cc1oc(C(=O)O)cc1-c1ccccc1Cl: ΔH -3.8 kcal/mol
  broken: H-C in C#Cc1oc(C(=O)O)cc1-c1ccccc1 112.7, C-Cl in chloromethane (CCl) 83.6
  formed: H-C in methane (C) 104.7, C-Cl in C#Cc1oc(C(=O)O)cc1-c1ccccc1Cl 95.4